**Calculated tautomers (gas phase, 298.15 K, ±0.018 eV)**

tautomer A	tautomer B	ΔH (A to B) (eV)	ΔG (A to B) (eV)
[O-][N+](O)=CC=C=CCO	O=[N+]([O-])CC=C=CCO	-0.301	-0.286
[O-][N+](O)=CC=C=CCc1ccccc1	O=[N+]([O-])CC=C=CCc1ccccc1	-0.328	-0.324
S=CC=CCC1CC1	SC=C=CCC1CC1	0.704	0.669